Isomers (computed, gas phase, 298.15 K)

C8H16N2OS (±0.5 kcal/mol):

{"isomer": "C1CO[C@@H](SC2CNCNC2)C1", "enthalpy_above_the_lowest_of_these_kcal_per_mol": 6.3}
{"isomer": "CSCNC(=O)[C@@H](CN)C1CC1", "enthalpy_above_the_lowest_of_these_kcal_per_mol": 0.0}

C9H13F3OS (±0.2 kcal/mol):

{"isomer": "FC(F)(F)O[C@@H]1CC[C@H]2CCC[C@@H]2S1", "enthalpy_above_the_lowest_of_these_kcal_per_mol": 2.2}
{"isomer": "FC(F)(F)O[C@@H]1CC[C@@H]2CCC[C@@H]2S1", "enthalpy_above_the_lowest_of_these_kcal_per_mol": 2.6}
{"isomer": "FC(F)(F)O[C@@H]1CC[C@@H]2CCC[C@H]2S1", "enthalpy_above_the_lowest_of_these_kcal_per_mol": 0.0}
{"isomer": "FC(F)(F)O[C@@H]1CC[C@H]2CCC[C@H]2S1", "enthalpy_above_the_lowest_of_these_kcal_per_mol": 2.0}